# Calculated binding of pairs of molecules (isolated molecules, best geometry found, against the relaxed molecules far apart, from a machine-learned potential, ±0.1 kcal/mol)

| pair | interaction energy (kcal/mol) |
| --- | --- |
| FC[C@@H](F)Cl with C#N | -3.0 |
| Br[C@@H]1CSCS1 with C#C | -3.1 |
| C=C(C)CO with CCl | -4.2 |
| O=C=CF with O=c1cccc[nH]1 | -6.7 |

11
FC[C@@H](F)Cl and C#N, interaction energy -3.0 kcal/mol
F -0.0845 -0.6476 -1.2484
C -0.3517 -1.3733 -0.0988
C 0.0842 -0.5537 1.0868
F -0.6415 0.5974 1.1283
Cl -0.2060 -1.4918 2.5527
H 0.2033 -2.3068 -0.1404
H -1.4217 -1.5610 -0.0467
H 1.1381 -0.2918 1.0542
C 0.4106 2.5189 -1.4293
N 0.9102 3.5576 -1.4711
H -0.0410 1.5522 -1.3874

15
Br[C@@H]1CSCS1 and C#C, interaction energy -3.1 kcal/mol
Br -1.0881 0.2685 -1.9409
C -1.6218 1.1985 -0.2953
C -0.4840 2.0722 0.1955
S 0.7340 1.0304 1.0501
C -0.3546 -0.4040 1.3227
S -2.0604 0.0809 1.0210
H -2.4992 1.7788 -0.5648
H 0.0134 2.5778 -0.6288
H -0.8851 2.8061 0.8924
H -0.2745 -0.7277 2.3570
H -0.0682 -1.2113 0.6522
C 2.0672 -1.7740 -0.9654
C 2.2306 -2.9620 -1.0702
H 1.9130 -0.7253 -0.8572
H 2.3778 -4.0088 -1.1683

18
C=C(C)CO and CCl, interaction energy -4.2 kcal/mol
C 0.4169 -2.0942 0.0827
C 0.4616 -1.1320 -0.8407
C 1.4280 -1.1360 -1.9857
C -0.4648 0.0471 -0.7579
O 0.2427 1.2661 -0.5515
H -0.2885 -2.0483 0.9015
H 1.0825 -2.9456 0.0425
H 2.1059 -1.9846 -1.9296
H 0.8912 -1.1819 -2.9351
H 2.0115 -0.2159 -1.9937
H -0.9992 0.1791 -1.6990
H -1.1995 -0.1150 0.0358
H 0.7046 1.1737 0.2873
C -1.3891 2.1393 2.2239
Cl -0.1323 0.9792 2.7311
H -2.3559 1.7069 2.4516
H -1.2404 3.0578 2.7783
H -1.2752 2.3042 1.1583